# Heats of reaction, calculated (gas phase, 298.15 K, ±0.02 eV)

reaction,reaction enthalpy (eV),ΔG (eV),log10 K
CC(N=O)C1CCC1 + C -> CC1CCC1 + CCN=O,0.239,0.165,-2.8
CC(N=O)C1CCC1 + ClCl -> CC(N=O)C1CC(Cl)C1 + Cl,-1.375,-1.353,22.9
CC(N=O)C1CO1 + C -> CC + O=NCC1CO1,0.253,0.216,-3.7
CC(N=O)C1CO1 + ClCl -> O=NC(CCl)C1CO1 + Cl,-1.108,-1.076,18.2
CC(N=O)OC(F)(F)F + ClCl -> O=NC(CCl)OC(F)(F)F + Cl,-1.036,-1.011,17.1
CC(N=O)OC(F)(F)F + ClCl -> CC(Cl)(N=O)OC(F)(F)F + Cl,-1.071,-1.028,17.4
CC(N=O)S(C)(=O)=O + ClCl -> CC(N=O)S(=O)(=O)CCl + Cl,-0.933,-0.919,15.5
CC(N=O)S(C)(=O)=O + ClCl -> CS(=O)(=O)C(CCl)N=O + Cl,-1.029,-1.019,17.2
CC(N=O)S(C)=O + C -> CC + CS(=O)CN=O,0.311,0.262,-4.4
CC(N=O)S(C)=O + ClCl -> CC(N=O)S(=O)CCl + Cl,-1.001,-0.982,16.6
CC(N=O)[Si](C)(C)C + ClCl -> CC(N=O)[Si](C)(C)CCl + Cl,-1.098,-1.074,18.2
CC(N=O)[Si](C)(C)C + ClCl -> C[Si](C)(C)C(CCl)N=O + Cl,-1.166,-1.147,19.4
CC(N=O)c1cccs1 + ClCl -> CC(Cl)(N=O)c1cccs1 + Cl,-1.232,-1.180,20.0
CC(N=O)c1cccs1 + O[N+](=O)[O-] -> CC(N=O)c1sccc1[N+](=O)[O-] + O,-1.184,-1.105,18.7
CC(O)N=O -> CC(=O)N=O + [H][H],0.967,0.548,-9.3
CC(O)N=O + C -> CC + O=NCO,0.335,0.297,-5.0
CC([SiH3])N=O + ClCl -> CC([SiH3])(Cl)N=O + Cl,-1.182,-1.161,19.6
CC([SiH3])N=O + C -> CC + O=NC[SiH3],0.180,0.136,-2.3
CCC(C)N=O + ClCl -> CC(Cl)C(C)N=O + Cl,-1.290,-1.256,21.2
CCC(C)N=O + ClCl -> CCC(C)(Cl)N=O + Cl,-1.300,-1.254,21.2
CCCCN=O + ClCl -> CCCC(Cl)N=O + Cl,-1.241,-1.217,20.6
CCCCN=O + C -> CCCC + CN=O,0.168,0.112,-1.9
CN(C)CCN=O + ClCl -> CN(C)CC(Cl)N=O + Cl,-1.226,-1.211,20.5
CN(C)CCN=O + ClCl -> CN(CCl)CCN=O + Cl,-1.493,-1.462,24.7